One bond to hydrogen stretched or pressed, calculated positions (Å) and forces (eV/Å, ±0.009). Atoms in the order of the SMILES, hydrogens last

molecule	bond	relaxed length (Å)	length (Å)	force on H, away from its neighbour (eV/Å)	energy above the relaxed shape (eV)
C=C(C)CSC[S@](C)=O	C3–H12	1.091	1.419	-4.444	0.988
CC(=O)OCC(=O)OCc1cccs1	C1–H15	1.088	1.001	3.762	0.151
NCCCc1cccs1	N1–H10	1.012	1.113	-3.241	0.184

## C=C(C)CSC[S@](C)=O

21
positions, forces
C 1.293 -1.550 1.252 0.058 -0.005 0.049
C 0.108 -1.014 1.560 -0.171 0.365 0.093
C -0.227 -0.507 2.930 -0.814 3.335 -0.235
C -0.947 -0.881 0.508 -0.053 0.013 -0.015
S -1.228 0.853 0.003 -0.011 -0.005 -0.055
C 0.402 1.298 -0.592 -0.009 0.003 -0.035
S 0.887 0.659 -2.229 -0.009 0.021 0.017
C -0.448 1.389 -3.171 -0.003 -0.002 0.015
O 0.649 -0.806 -2.223 -0.002 -0.020 0.001
H 2.069 -1.657 1.998 0.009 0.016 -0.003
H 1.499 -1.896 0.247 -0.018 -0.020 0.013
H -0.594 0.863 2.879 1.135 -4.294 0.164
H -1.078 -1.052 3.343 -0.106 0.307 -0.022
H 0.617 -0.619 3.608 -0.052 0.280 -0.010
H -0.703 -1.454 -0.381 0.004 -0.003 0.006
H -1.923 -1.190 0.886 0.019 0.011 0.005
H 0.463 2.386 -0.643 0.001 -0.005 0.008
H 1.165 0.930 0.094 0.015 0.002 0.021
H -1.394 1.061 -2.746 -0.001 -0.004 -0.004
H -0.357 2.474 -3.144 0.005 0.003 -0.004
H -0.335 1.028 -4.189 0.004 0.003 -0.009

## CC(=O)OCC(=O)OCc1cccs1

24
positions, forces
C 2.886 -3.603 0.970 1.521 0.875 3.086
C 2.200 -2.379 1.487 0.035 0.021 0.091
O 1.459 -2.325 2.432 -0.014 0.010 -0.014
O 2.514 -1.296 0.736 -0.015 -0.002 0.001
C 1.788 -0.132 1.075 -0.015 0.012 0.001
C 0.349 -0.243 0.620 0.010 -0.019 0.000
O -0.099 -1.135 -0.048 0.005 0.017 0.008
O -0.343 0.817 1.054 -0.005 -0.009 -0.008
C -1.733 0.846 0.654 0.011 0.028 -0.023
C -1.922 1.462 -0.689 0.015 -0.033 0.025
C -2.389 2.724 -0.941 -0.028 0.029 0.006
C -2.468 3.020 -2.327 0.019 -0.018 0.006
C -2.051 1.972 -3.099 -0.004 -0.016 0.030
S -1.570 0.630 -2.153 -0.008 0.015 -0.012
H 2.467 -3.855 0.096 -1.567 -0.957 -3.283
H 2.765 -4.412 1.682 0.037 0.030 0.049
H 3.939 -3.401 0.790 -0.004 0.017 0.074
H 1.808 0.056 2.146 0.008 -0.005 -0.005
H 2.261 0.693 0.549 0.005 0.003 -0.005
H -2.218 1.464 1.403 -0.009 0.002 0.005
H -2.123 -0.167 0.699 -0.002 -0.010 -0.002
H -2.672 3.409 -0.155 0.009 -0.008 -0.012
H -2.812 3.959 -2.730 -0.007 0.017 -0.009
H -2.000 1.920 -4.173 0.003 0.001 -0.014

## NCCCc1cccs1

20
positions, forces
N 2.148 -1.186 0.542 0.244 -2.865 -0.965
C 0.935 -0.989 1.336 -0.039 -0.159 0.009
C 0.697 0.491 1.583 0.039 0.038 -0.029
C 0.537 1.299 0.291 -0.007 0.003 -0.002
C -0.612 0.837 -0.549 0.021 0.013 0.021
C -0.575 0.070 -1.680 -0.017 0.016 0.004
C -1.866 -0.230 -2.197 0.006 -0.032 -0.036
C -2.867 0.309 -1.444 -0.018 0.014 0.008
S -2.242 1.184 -0.110 0.003 -0.005 0.001
H 2.256 -2.257 0.260 -0.277 3.092 0.938
H 2.965 -0.950 1.092 0.037 -0.124 0.017
H 0.957 -1.512 2.298 -0.012 0.008 0.008
H 0.097 -1.396 0.767 0.013 0.014 0.008
H -0.196 0.606 2.202 0.001 -0.012 0.009
H 1.534 0.903 2.153 -0.006 0.003 0.001
H 0.418 2.355 0.540 0.005 -0.004 -0.002
H 1.444 1.201 -0.303 -0.008 0.002 -0.003
H 0.354 -0.266 -2.116 0.017 -0.009 -0.007
H -2.043 -0.817 -3.086 0.000 0.013 0.016
H -3.930 0.250 -1.604 0.002 -0.005 0.000